Conformers of CS(=O)(=O)Cc1cnc(F)cc1F, calculated (isolated molecules, atoms numbered as in the SMILES, hydrogens last, ±0.1 kcal/mol):

conformer: shape | relative energy (kcal/mol)
1: C1-S2-C5-C6 -60°; S2-C5-C6-C7 -80° | 0.00
2: C1-S2-C5-C6 66°; S2-C5-C6-C7 -95° | 0.90
3: C1-S2-C5-C6 175°; S2-C5-C6-C7 81° | 1.00